A distorted molecule: calculated positions (Å) and forces (eV/Å, ±0.009); atoms in the order of the SMILES, hydrogens last

**CC(=O)C/C=C/C=C/[N+](=O)[O-]**

Energy above the relaxed shape: 5.271 eV

atom x y z Fx Fy Fz
C1 -0.260 3.471 -2.005 7.336 -1.117 -2.963
C2 0.444 2.516 -1.023 0.563 -2.775 -3.634
O3 1.655 2.251 -1.170 -2.766 1.021 1.462
C4 -0.590 1.483 -0.406 9.720 9.551 8.807
C5 0.004 0.521 0.349 1.605 -4.474 2.333
C6 -0.355 -0.770 0.423 -0.222 0.100 -1.114
C7 0.311 -1.785 1.083 0.957 -5.843 3.201
C8 -0.087 -3.248 1.082 1.111 10.106 -1.285
N9 0.552 -4.062 1.891 -5.060 -8.322 -2.844
O10 0.044 -5.276 1.769 0.167 1.627 0.237
O11 1.468 -3.912 2.528 6.691 2.806 4.784
H12 -0.873 4.074 -1.600 -4.452 4.286 3.294
H13 -0.792 3.027 -2.836 0.307 -0.779 -0.007
H14 0.637 4.175 -2.459 -2.295 -1.830 0.928
H15 -1.293 1.353 -0.897 -11.119 -3.059 -9.098
H16 -1.160 2.282 0.329 1.233 -1.470 -0.815
H17 0.895 0.611 0.912 0.856 1.434 0.442
H18 -1.086 -1.155 -0.204 -1.805 -0.292 -1.095
H19 1.132 -1.617 1.860 -1.009 0.117 -1.364
H20 -0.869 -3.597 0.534 -1.817 -1.088 -1.268